## Enthalpies of homolysis (computed, isolated molecules, 298.15 K, some bonds left out, ±0.6 kcal/mol)

### NCCOc1cccc([N+](=O)[O-])c1

bond	radicals formed	enthalpy of homolysis (kcal/mol)
C-O	[CH2]CN + [O]c1cccc([N+](=O)[O-])c1	71.7
C-N	NCCOc1c[c]ccc1 + O=[N+][O-]	73.8
C-C	[CH2]N + [CH2]Oc1cccc([N+](=O)[O-])c1	82.6
C-N	[NH2] (amino radical) + [CH2]COc1cccc([N+](=O)[O-])c1	87.3
C-H	N[CH]COc1cccc([N+](=O)[O-])c1 + [H] (hydrogen atom)	91.6
C-H	NC[CH]Oc1cccc([N+](=O)[O-])c1 + [H] (hydrogen atom)	97.8
N-H	[NH]CCOc1cccc([N+](=O)[O-])c1 + [H] (hydrogen atom)	101.4
C-O	NCC[O] + O=[N+]([O-])c1c[c]ccc1	103.3
C-H	NCCOc1c[c]cc([N+](=O)[O-])c1 + [H] (hydrogen atom)	113.4
C-H	NCCOc1[c]ccc([N+](=O)[O-])c1 + [H] (hydrogen atom)	113.7
C-H	NCCOc1[c]c([N+](=O)[O-])ccc1 + [H] (hydrogen atom)	115.6
C-H	NCCOc1cc[c]c([N+](=O)[O-])c1 + [H] (hydrogen atom)	116.4

### CCc1c(C=O)ccc2cccc(NCc3ccccc3)c12

bond	radicals formed	enthalpy of homolysis (kcal/mol)
C-N	CCc1c(C=O)ccc2cccc([NH])c12 + [CH2]c1ccccc1 (benzyl radical)	55.4
C-C	[CH3] (methyl radical) + [CH2]c1c(C=O)ccc2cccc(NCc3ccccc3)c12	72.7
C-H	CCc1c(C=O)ccc2cccc(N[CH]c3ccccc3)c12 + [H] (hydrogen atom)	80.7
N-H	CCc1c(C=O)ccc2cccc([N]Cc3ccccc3)c12 + [H] (hydrogen atom)	84.4
C-H	C[CH]c1c(C=O)ccc2cccc(NCc3ccccc3)c12 + [H] (hydrogen atom)	85.9
C-H	CCc1c([C]=O)ccc2cccc(NCc3ccccc3)c12 + [H] (hydrogen atom)	88.0
C-C	[CH2]C (ethyl radical) + O=Cc1[c]c2c(NCc3ccccc3)cccc2cc1	91.8
C-N	CCc1c(C=O)ccc2ccc[c]c12 + [NH]Cc1ccccc1	94.0
C-C	[CH2]Nc1cccc2ccc(C=O)c(CC)c12 + [c]1ccccc1 (phenyl radical)	94.3
C-C	CCc1[c]ccc2cccc(NCc3ccccc3)c12 + [CH]=O (formyl radical)	96.0
C-H	[CH2]Cc1c(C=O)ccc2cccc(NCc3ccccc3)c12 + [H] (hydrogen atom)	99.5
C-H	CCc1c(C=O)ccc2cc[c]c(NCc3ccccc3)c12 + [H] (hydrogen atom)	112.0
C-H	CCc1c(C=O)ccc2c[c]cc(NCc3ccccc3)c12 + [H] (hydrogen atom)	112.5
C-H	CCc1c(C=O)ccc2cccc(NCc3c[c]ccc3)c12 + [H] (hydrogen atom)	112.7
C-H	CCc1c(C=O)ccc2cccc(NCc3cc[c]cc3)c12 + [H] (hydrogen atom)	112.9
C-H	CCc1c(C=O)[c]cc2cccc(NCc3ccccc3)c12 + [H] (hydrogen atom)	112.9
C-H	CCc1c(C=O)ccc2cccc(NCc3[c]cccc3)c12 + [H] (hydrogen atom)	113.0
C-H	CCc1c(C=O)c[c]c2cccc(NCc3ccccc3)c12 + [H] (hydrogen atom)	113.2
C-H	CCc1c(C=O)ccc2[c]ccc(NCc3ccccc3)c12 + [H] (hydrogen atom)	114.1

### O=[N+]([O-])N1CCC(C(F)(F)F)CC1

bond	radicals formed	enthalpy of homolysis (kcal/mol)
N-N	O=[N+][O-] + FC(F)(F)C1CC[N]CC1	47.9
C-H	O=[N+]([O-])N1[CH]CC(C(F)(F)F)CC1 + [H] (hydrogen atom)	93.4
C-C	O=[N+]([O-])N1CC[CH]CC1 + F[C](F)F	99.2
C-H	O=[N+]([O-])N1CC[C](C(F)(F)F)CC1 + [H] (hydrogen atom)	99.3
C-H	O=[N+]([O-])N1C[CH]C(C(F)(F)F)CC1 + [H] (hydrogen atom)	101.6
C-F	O=[N+]([O-])N1CCC([C](F)F)CC1 + [F] (fluorine atom)	127.3

### CC(=O)Oc1cccc(S(=O)(=O)NCO)c1

bond	radicals formed	enthalpy of homolysis (kcal/mol)
N-S	CC(=O)Oc1cccc([S](=O)=O)c1 + [NH]CO	75.8
C-O	C[C]=O (acetyl radical) + [O]c1cccc(S(=O)(=O)NCO)c1	77.7
C-S	CC(=O)Oc1c[c]ccc1 + O=[S](=O)NCO	86.7
C-N	CC(=O)Oc1cccc(S([NH])(=O)=O)c1 + [CH2]O	92.2
C-O	[CH2]NS(=O)(=O)c1cccc(OC(C)=O)c1 + [OH] (hydroxyl radical)	94.6
C-H	CC(=O)Oc1cccc(S(=O)(=O)N[CH]O)c1 + [H] (hydrogen atom)	95.0
C-C	[CH3] (methyl radical) + O=[C]Oc1cccc(S(=O)(=O)NCO)c1	95.9
C-H	[CH2]C(=O)Oc1cccc(S(=O)(=O)NCO)c1 + [H] (hydrogen atom)	98.6
C-O	CC([O])=O + O=S(=O)(NCO)c1c[c]ccc1	99.9
N-H	CC(=O)Oc1cccc(S(=O)(=O)[N]CO)c1 + [H] (hydrogen atom)	105.2
O-H	CC(=O)Oc1cccc(S(=O)(=O)NC[O])c1 + [H] (hydrogen atom)	108.0
C-H	CC(=O)Oc1[c]ccc(S(=O)(=O)NCO)c1 + [H] (hydrogen atom)	113.3
C-H	CC(=O)Oc1c[c]cc(S(=O)(=O)NCO)c1 + [H] (hydrogen atom)	113.5
C-H	CC(=O)Oc1[c]c(S(=O)(=O)NCO)ccc1 + [H] (hydrogen atom)	115.0
C-H	CC(=O)Oc1cc[c]c(S(=O)(=O)NCO)c1 + [H] (hydrogen atom)	115.3

### CCC(N)C(=O)OCOC

bond	radicals formed	enthalpy of homolysis (kcal/mol)
C-C	[CH2]C (ethyl radical) + COCOC(=O)[CH]N	70.9
C-H	CC[C](N)C(=O)OCOC + [H] (hydrogen atom)	79.8
C-N	CC[CH]C(=O)OCOC + [NH2] (amino radical)	80.7
C-O	CCC(N)C(=O)OC[O] + [CH3] (methyl radical)	83.0
C-C	CC[CH]N + COCO[C]=O	86.0
C-O	[CH2]OC(=O)C(N)CC + C[O] (methoxy radical)	89.2
C-C	[CH3] (methyl radical) + [CH2]C(N)C(=O)OCOC	91.1
C-O	CCC(N)[C]=O + COC[O]	96.4
C-H	[CH2]OCOC(=O)C(N)CC + [H] (hydrogen atom)	97.7
C-H	CCC(N)C(=O)O[CH]OC + [H] (hydrogen atom)	98.5
C-H	C[CH]C(N)C(=O)OCOC + [H] (hydrogen atom)	100.2
N-H	CCC([NH])C(=O)OCOC + [H] (hydrogen atom)	100.8
C-H	[CH2]CC(N)C(=O)OCOC + [H] (hydrogen atom)	101.9

### C[Si](C)(C)Cc1cccc(Oc2ccccc2)c1

bond	radicals formed	enthalpy of homolysis (kcal/mol)
C-O	C[Si](C)(C)Cc1cccc([O])c1 + [c]1ccccc1 (phenyl radical)	81.1
C-Si	C[Si](C)C + [CH2]c1cccc(Oc2ccccc2)c1	81.4
C-O	C[Si](C)(C)Cc1c[c]ccc1 + [O]c1ccccc1 (phenoxy radical)	81.5
C-H	C[Si](C)(C)[CH]c1cccc(Oc2ccccc2)c1 + [H] (hydrogen atom)	89.0
C-Si	[CH3] (methyl radical) + C[Si](C)Cc1cccc(Oc2ccccc2)c1	92.6
C-H	[CH2][Si](C)(C)Cc1cccc(Oc2ccccc2)c1 + [H] (hydrogen atom)	101.5
C-C	[CH2][Si](C)(C)C + [c]1cccc(Oc2ccccc2)c1	103.3
C-H	C[Si](C)(C)Cc1c[c]cc(Oc2ccccc2)c1 + [H] (hydrogen atom)	112.5
C-H	C[Si](C)(C)Cc1cccc(Oc2c[c]ccc2)c1 + [H] (hydrogen atom)	112.6
C-H	C[Si](C)(C)Cc1cccc(Oc2[c]cccc2)c1 + [H] (hydrogen atom)	113.2
C-H	C[Si](C)(C)Cc1[c]ccc(Oc2ccccc2)c1 + [H] (hydrogen atom)	113.3
C-H	C[Si](C)(C)Cc1[c]c(Oc2ccccc2)ccc1 + [H] (hydrogen atom)	113.4
C-H	C[Si](C)(C)Cc1cccc(Oc2cc[c]cc2)c1 + [H] (hydrogen atom)	113.4
C-H	C[Si](C)(C)Cc1cc[c]c(Oc2ccccc2)c1 + [H] (hydrogen atom)	114.8